**Bond dissociation enthalpy by substituent (computed, gas phase, 298.15 K, machine-learned potential, ±2 kJ/mol)**

substituent	molecule	product	bond dissociation enthalpy (kJ/mol)
isopropyl	CC(C)c1cccc(C(=O)NCCl)c1	CC(C)c1c[c]cc(C(=O)NCCl)c1 + [H]	472
amino	Nc1cccc(C(=O)NCCl)c1	Nc1c[c]cc(C(=O)NCCl)c1 + [H]	472
cyclopropyl	O=C(NCCl)c1cccc(C2CC2)c1	O=C(NCCl)c1c[c]cc(C2CC2)c1 + [H]	472
vinyl	C=Cc1cccc(C(=O)NCCl)c1	C=Cc1c[c]cc(C(=O)NCCl)c1 + [H]	473
acetamido	CC(=O)Nc1cccc(C(=O)NCCl)c1	CC(=O)Nc1c[c]cc(C(=O)NCCl)c1 + [H]	473
hydroxy	O=C(NCCl)c1cccc(O)c1	O=C(NCCl)c1c[c]cc(O)c1 + [H]	473
mercapto	O=C(NCCl)c1cccc(S)c1	O=C(NCCl)c1c[c]cc(S)c1 + [H]	473
chloro	O=C(NCCl)c1cccc(Cl)c1	O=C(NCCl)c1c[c]cc(Cl)c1 + [H]	474
carboxy	O=C(O)c1cccc(C(=O)NCCl)c1	O=C(O)c1c[c]cc(C(=O)NCCl)c1 + [H]	474
fluoro	O=C(NCCl)c1cccc(F)c1	O=C(NCCl)c1c[c]cc(F)c1 + [H]	474
trifluoromethyl	O=C(NCCl)c1cccc(C(F)(F)F)c1	O=C(NCCl)c1c[c]cc(C(F)(F)F)c1 + [H]	475
cyano	N#Cc1cccc(C(=O)NCCl)c1	N#Cc1c[c]cc(C(=O)NCCl)c1 + [H]	476

substituent	molecule	product	bond dissociation enthalpy (kJ/mol)
cyclopropyl	O=C(NCC1CC1)NC[N+](=O)[O-]	O=[C]NCC1CC1 + [NH]C[N+](=O)[O-]	396
ethynyl	C#CCNC(=O)NC[N+](=O)[O-]	C#CCN[C]=O + [NH]C[N+](=O)[O-]	396
tert-butyl	CC(C)(C)CNC(=O)NC[N+](=O)[O-]	CC(C)(C)CN[C]=O + [NH]C[N+](=O)[O-]	398
vinyl	C=CCNC(=O)NC[N+](=O)[O-]	C=CCN[C]=O + [NH]C[N+](=O)[O-]	398
phenyl	O=C(NCc1ccccc1)NC[N+](=O)[O-]	O=[C]NCc1ccccc1 + [NH]C[N+](=O)[O-]	399
fluoro	O=C(NCF)NC[N+](=O)[O-]	O=[C]NCF + [NH]C[N+](=O)[O-]	399
trifluoromethyl	O=C(NC[N+](=O)[O-])NCC(F)(F)F	O=[C]NCC(F)(F)F + [NH]C[N+](=O)[O-]	400
formyl	O=CCNC(=O)NC[N+](=O)[O-]	O=[C]NCC=O + [NH]C[N+](=O)[O-]	400
acetyl	CC(=O)CNC(=O)NC[N+](=O)[O-]	CC(=O)CN[C]=O + [NH]C[N+](=O)[O-]	400
bromo	O=C(NCBr)NC[N+](=O)[O-]	O=[C]NCBr + [NH]C[N+](=O)[O-]	403
benzyl	O=C(NCCc1ccccc1)NC[N+](=O)[O-]	O=[C]NCCc1ccccc1 + [NH]C[N+](=O)[O-]	403
nitro	O=C(NC[N+](=O)[O-])NC[N+](=O)[O-]	O=[C]NC[N+](=O)[O-] + [NH]C[N+](=O)[O-]	407

substituent	molecule	product	bond dissociation enthalpy (kJ/mol)
aminomethyl	NCCCCC(N)=O	NCCC[CH]C(N)=O + [H]	389
hydroxymethyl	NC(=O)CCCCO	NC(=O)[CH]CCCO + [H]	389
dihydroxyboryl	NC(=O)CCCB(O)O	NC(=O)[CH]CCB(O)O + [H]	391
ethyl	CCCCCC(N)=O	CCCC[CH]C(N)=O + [H]	394
chloromethyl	NC(=O)CCCCCl	NC(=O)[CH]CCCCl + [H]	396
phenyl	NC(=O)CCCc1ccccc1	NC(=O)[CH]CCc1ccccc1 + [H]	397
4-aminophenyl	NC(=O)CCCc1ccc(N)cc1	NC(=O)[CH]CCc1ccc(N)cc1 + [H]	398
amino	NCCCC(N)=O	NCC[CH]C(N)=O + [H]	400
cyano	N#CCCCC(N)=O	N#CCC[CH]C(N)=O + [H]	400
acetamido	CC(=O)NCCCC(N)=O	CC(=O)NCC[CH]C(N)=O + [H]	401
carbamoyl	NC(=O)CCCC(N)=O	NC(=O)[CH]CCC(N)=O + [H]	402
dimethylphosphoryl	CP(C)(=O)CCCC(N)=O	CP(C)(=O)CC[CH]C(N)=O + [H]	407